Geometry and vibrations (calculated, gas phase, Å, at the energy minimum)

C#Cc1csc(F)n1, C5H2FNS:

10
C5H2FNS
C 1.473 1.807 1.498
C 0.832 1.027 0.840
C 0.075 0.092 0.077
C -0.296 -1.145 0.520
S -1.195 -1.965 -0.691
C -0.991 -0.572 -1.686
F -1.512 -0.569 -2.895
N -0.335 0.416 -1.208
H 2.036 2.502 2.070
H -0.087 -1.594 1.475

Frequencies (harmonic, cm-1): 134, 141, 279, 376, 396, 490, 519, 558, 580, 630, 679, 681, 757, 759, 872, 975, 1152, 1271, 1325, 1529, 1591, 2179, 3268, 3462
Zero-point energy: 147.2 kJ/mol
Entropy at 298.15 K (vibrations below 60 cm^-1 counted as 60): 345.4 J/(mol K)
Rotational constants (GHz): 4.148, 1.217, 0.941

C[Si](C)(C)C[C@H](CO)CC(=O)O, C8H18O3Si:

30
C8H18O3Si
C 0.516 3.282 -1.062
Si -0.258 1.603 -0.793
C -2.066 1.797 -0.362
C -0.121 0.601 -2.368
C 0.612 0.777 0.655
C 0.166 -0.654 0.988
C 0.415 -0.935 2.467
O 0.209 -2.287 2.835
C 0.891 -1.679 0.124
C 0.162 -2.987 -0.000
O -0.983 -3.198 0.317
O 0.933 -3.933 -0.566
H 1.571 3.195 -1.323
H 0.016 3.817 -1.870
H 0.445 3.898 -0.163
H -2.551 0.830 -0.222
H -2.599 2.320 -1.158
H -2.195 2.372 0.556
H -0.617 -0.367 -2.277
H 0.919 0.424 -2.650
H -0.598 1.136 -3.191
H 0.418 1.423 1.520
H 1.698 0.798 0.513
H -0.907 -0.761 0.802
H 1.459 -0.719 2.701
H -0.207 -0.265 3.069
H -0.634 -2.570 2.469
H 1.026 -1.309 -0.894
H 1.891 -1.882 0.513
H 0.388 -4.727 -0.627

Frequencies (harmonic, cm-1): 18, 30, 54, 70, 137, 148, 149, 156, 170, 174, 195, 210, 219, 229, 256, 272, 333, 385, 426, 450, 502, 544, 612, 639, 664, 668, 676, 702, 704, 721, 776, 805, 862, 864, 882, 888, 909, 932, 1043, 1052, 1104, 1119, 1159, 1184, 1208, 1236, 1287, 1289, 1290, 1297, 1300, 1336, 1379, 1396, 1433, 1437, 1452, 1458, 1460, 1461, 1465, 1472, 1476, 1481, 1517, 1800, 2996, 3007, 3023, 3025, 3026, 3026, 3046, 3058, 3073, 3100, 3104, 3107, 3108, 3109, 3110, 3110, 3770, 3804
Zero-point energy: 667.7 kJ/mol
Entropy at 298.15 K (vibrations below 60 cm^-1 counted as 60): 535.3 J/(mol K)
Rotational constants (GHz): 1.184, 0.434, 0.378

CC[C@H](C)n1cnc(N(C)C2CCC2)n1, C11H20N4:

35
C11H20N4
C 0.736 -3.286 1.133
C 1.823 -2.242 1.327
C 2.357 -1.684 0.012
C 3.434 -0.634 0.228
N 1.265 -1.130 -0.773
C 0.801 -1.497 -1.969
N -0.250 -0.776 -2.316
C -0.399 0.050 -1.241
N -1.438 0.950 -1.142
C -1.871 1.529 -2.404
C -1.347 1.893 -0.049
C -1.412 1.358 1.394
C -2.282 2.583 1.749
C -2.614 2.718 0.247
N 0.505 -0.114 -0.279
H -0.132 -2.855 0.636
H 1.094 -4.119 0.525
H 0.408 -3.689 2.089
H 2.667 -2.667 1.873
H 1.441 -1.407 1.917
H 2.751 -2.504 -0.593
H 3.019 0.211 0.774
H 4.256 -1.056 0.805
H 3.823 -0.275 -0.723
H 1.250 -2.284 -2.551
H -1.974 0.740 -3.141
H -2.834 2.013 -2.260
H -1.157 2.271 -2.781
H -0.476 2.553 -0.165
H -0.472 1.210 1.915
H -1.993 0.436 1.417
H -1.674 3.415 2.099
H -3.112 2.438 2.435
H -2.694 3.714 -0.184
H -3.499 2.136 -0.005

Frequencies (harmonic, cm-1): 26, 46, 73, 77, 90, 122, 145, 168, 183, 208, 225, 237, 246, 298, 323, 352, 391, 409, 471, 504, 522, 584, 654, 670, 718, 774, 795, 806, 814, 861, 868, 920, 938, 960, 974, 976, 1010, 1016, 1031, 1048, 1063, 1093, 1111, 1140, 1145, 1165, 1188, 1196, 1211, 1235, 1248, 1256, 1260, 1268, 1278, 1280, 1303, 1318, 1336, 1367, 1386, 1390, 1395, 1414, 1420, 1452, 1478, 1479, 1486, 1490, 1498, 1500, 1506, 1510, 1512, 1514, 1517, 1542, 1596, 2972, 2985, 3036, 3044, 3048, 3050, 3061, 3071, 3073, 3090, 3109, 3113, 3120, 3124, 3128, 3132, 3137, 3152, 3168, 3256
Zero-point energy: 813.1 kJ/mol
Entropy at 298.15 K (vibrations below 60 cm^-1 counted as 60): 524.5 J/(mol K)
Rotational constants (GHz): 0.958, 0.379, 0.321

C=C(C)[C@H](c1ccccc1)N(C)C, C12H17N:

30
C12H17N
C -1.204 -0.448 2.579
C -0.972 0.216 1.445
C -1.141 1.702 1.335
C -0.482 -0.523 0.216
C 0.943 -0.100 -0.087
C 2.003 -0.805 0.478
C 3.318 -0.409 0.260
C 3.587 0.703 -0.531
C 2.534 1.412 -1.099
C 1.220 1.014 -0.879
N -1.361 -0.297 -0.933
C -0.942 -1.120 -2.058
C -2.741 -0.622 -0.604
H -1.524 0.067 3.474
H -1.074 -1.520 2.638
H -0.179 2.186 1.167
H -1.778 1.957 0.487
H -1.579 2.107 2.245
H -0.465 -1.598 0.467
H 1.795 -1.670 1.095
H 4.129 -0.969 0.703
H 4.608 1.012 -0.705
H 2.736 2.275 -1.719
H 0.399 1.554 -1.329
H 0.078 -0.882 -2.347
H -0.992 -2.194 -1.818
H -1.598 -0.928 -2.906
H -3.109 0.020 0.192
H -2.853 -1.668 -0.278
H -3.358 -0.470 -1.488

Frequencies (harmonic, cm-1): 46, 74, 92, 116, 155, 169, 188, 245, 263, 269, 315, 333, 376, 405, 414, 463, 467, 549, 566, 626, 646, 714, 727, 766, 842, 864, 889, 914, 917, 940, 993, 993, 1008, 1019, 1038, 1049, 1062, 1070, 1076, 1101, 1122, 1171, 1186, 1194, 1218, 1226, 1298, 1309, 1319, 1328, 1345, 1371, 1411, 1442, 1454, 1472, 1482, 1487, 1492, 1499, 1506, 1508, 1520, 1529, 1632, 1651, 1700, 2914, 2940, 2946, 3038, 3085, 3087, 3103, 3128, 3137, 3139, 3141, 3169, 3180, 3190, 3198, 3206, 3228
Zero-point energy: 690.6 kJ/mol
Entropy at 298.15 K (vibrations below 60 cm^-1 counted as 60): 468.7 J/(mol K)
Rotational constants (GHz): 1.231, 0.595, 0.512

CC(C)[C@H]1CC[C@H]2[C@H]3CCC[C@H](O)CC[C@H]3C[C@H](C(C)C)[C@H]21, C21H38O:

60
C21H38O
C -3.026 3.467 0.098
C -3.280 2.048 0.591
C -4.479 2.046 1.537
C -2.047 1.465 1.278
C -2.262 0.076 1.889
C -0.853 -0.467 2.169
C 0.130 0.452 1.396
C 1.269 -0.289 0.691
C 2.170 -0.946 1.743
C 3.553 -1.420 1.289
C 3.713 -2.828 0.705
C 3.292 -3.062 -0.752
O 3.547 -1.918 -1.573
C 1.841 -3.477 -0.954
C 0.770 -2.713 -0.184
C 0.745 -1.198 -0.459
C -0.666 -0.779 -0.899
C -0.854 0.738 -0.964
C 0.126 1.389 -1.968
C 0.107 0.677 -3.319
C -0.175 2.866 -2.204
C -0.735 1.331 0.461
H -3.918 3.881 -0.374
H -2.213 3.509 -0.622
H -2.764 4.114 0.939
H -3.533 1.417 -0.267
H -5.343 2.512 1.062
H -4.249 2.615 2.441
H -4.763 1.039 1.836
H -1.802 2.145 2.107
H -2.872 0.117 2.791
H -2.796 -0.558 1.177
H -0.759 -1.507 1.855
H -0.631 -0.444 3.235
H 0.588 1.127 2.124
H 1.889 0.483 0.222
H 1.649 -1.755 2.260
H 2.338 -0.180 2.506
H 3.962 -0.690 0.587
H 4.203 -1.390 2.166
H 4.776 -3.074 0.775
H 3.198 -3.556 1.339
H 3.898 -3.891 -1.132
H 4.485 -1.721 -1.525
H 1.772 -4.534 -0.686
H 1.638 -3.410 -2.025
H -0.195 -3.140 -0.470
H 0.872 -2.920 0.881
H 1.409 -1.026 -1.306
H -0.876 -1.234 -1.869
H -1.401 -1.201 -0.214
H -1.858 0.937 -1.353
H 1.139 1.314 -1.561
H -0.911 0.639 -3.714
H 0.721 1.218 -4.040
H 0.487 -0.341 -3.263
H -1.172 2.985 -2.636
H 0.542 3.288 -2.909
H -0.127 3.460 -1.294
H -0.270 2.315 0.383

Frequencies (harmonic, cm-1): 29, 48, 65, 79, 85, 110, 132, 136, 172, 185, 186, 216, 220, 233, 242, 251, 255, 269, 274, 283, 306, 315, 321, 352, 362, 369, 374, 392, 417, 430, 443, 451, 472, 487, 511, 533, 612, 621, 657, 678, 724, 740, 777, 808, 818, 832, 848, 855, 871, 891, 894, 915, 926, 929, 932, 944, 956, 973, 975, 987, 993, 1006, 1012, 1019, 1038, 1050, 1058, 1072, 1086, 1092, 1116, 1120, 1126, 1136, 1146, 1156, 1160, 1163, 1186, 1196, 1197, 1202, 1207, 1226, 1237, 1241, 1247, 1267, 1277, 1281, 1290, 1296, 1303, 1305, 1312, 1318, 1326, 1342, 1344, 1346, 1353, 1359, 1365, 1367, 1373, 1378, 1381, 1394, 1397, 1398, 1402, 1404, 1405, 1406, 1411, 1415, 1420, 1422, 1425, 1451, 1476, 1483, 1485, 1489, 1492, 1494, 1496, 1498, 1500, 1510, 1510, 1512, 1518, 1519, 1524, 1533, 2964, 2988, 2997, 3006, 3010, 3014, 3017, 3020, 3023, 3024, 3024, 3025, 3028, 3030, 3033, 3035, 3037, 3051, 3052, 3055, 3058, 3060, 3066, 3069, 3075, 3085, 3090, 3092, 3092, 3094, 3098, 3100, 3104, 3118, 3118, 3123, 3149, 3829
Zero-point energy: 1474.3 kJ/mol
Entropy at 298.15 K (vibrations below 60 cm^-1 counted as 60): 639.1 J/(mol K)
Rotational constants (GHz): 0.492, 0.179, 0.154

CC(C)[C@H]1CC[C@H]2[C@H]3CCC[C@@H](O)CC[C@H]3C[C@H](C(C)C)[C@@H]21, C21H38O:

60
C21H38O
C -0.956 -2.657 -2.834
C 0.187 -1.703 -3.173
C 0.977 -2.284 -4.342
C 1.081 -1.453 -1.949
C 2.177 -0.390 -2.203
C 1.635 0.908 -1.599
C 0.973 0.412 -0.321
C 0.011 1.332 0.441
C -1.124 1.898 -0.434
C -1.314 3.412 -0.326
C -1.838 3.969 0.999
C -0.901 3.824 2.195
O -1.046 5.029 2.958
C -1.199 2.629 3.105
C -1.581 1.295 2.469
C -0.515 0.552 1.667
C -1.079 -0.825 1.272
C -0.101 -1.715 0.480
C 1.046 -2.211 1.390
C 2.187 -2.911 0.658
C 0.504 -3.166 2.455
C 0.273 -0.877 -0.752
H -1.585 -2.832 -3.707
H -0.555 -3.621 -2.514
H -1.593 -2.279 -2.035
H -0.243 -0.742 -3.482
H 1.781 -1.629 -4.671
H 0.324 -2.463 -5.197
H 1.419 -3.241 -4.056
H 1.534 -2.412 -1.703
H 3.092 -0.671 -1.677
H 2.435 -0.289 -3.256
H 2.413 1.651 -1.420
H 0.901 1.355 -2.274
H 1.784 0.150 0.370
H 0.603 2.173 0.807
H -0.926 1.671 -1.483
H -2.070 1.400 -0.207
H -2.009 3.723 -1.109
H -0.361 3.899 -0.552
H -1.996 5.040 0.870
H -2.814 3.539 1.235
H 0.128 3.780 1.831
H -0.552 4.924 3.774
H -2.040 2.944 3.729
H -0.348 2.480 3.779
H -2.469 1.434 1.848
H -1.898 0.635 3.281
H 0.341 0.391 2.333
H -1.423 -1.328 2.176
H -1.974 -0.669 0.659
H -0.646 -2.608 0.148
H 1.475 -1.350 1.908
H 2.901 -3.304 1.383
H 1.817 -3.753 0.070
H 2.729 -2.241 -0.007
H 0.031 -4.030 1.983
H -0.230 -2.697 3.107
H 1.316 -3.533 3.083
H -0.688 -0.562 -1.178

Frequencies (harmonic, cm-1): 36, 44, 64, 69, 84, 108, 124, 136, 159, 174, 205, 210, 211, 225, 244, 251, 260, 273, 287, 299, 321, 324, 348, 359, 365, 386, 395, 402, 406, 425, 436, 442, 478, 488, 511, 527, 555, 592, 615, 675, 698, 762, 786, 802, 827, 842, 850, 875, 886, 896, 905, 919, 925, 929, 930, 934, 959, 973, 976, 983, 1003, 1015, 1016, 1032, 1039, 1053, 1067, 1073, 1081, 1091, 1108, 1114, 1119, 1123, 1132, 1143, 1160, 1169, 1175, 1180, 1195, 1199, 1210, 1225, 1240, 1244, 1252, 1263, 1280, 1284, 1289, 1295, 1296, 1304, 1310, 1312, 1329, 1331, 1342, 1344, 1350, 1359, 1361, 1364, 1369, 1378, 1384, 1388, 1390, 1394, 1402, 1403, 1406, 1408, 1413, 1414, 1421, 1423, 1426, 1448, 1481, 1488, 1488, 1490, 1492, 1494, 1496, 1497, 1500, 1505, 1507, 1513, 1514, 1517, 1519, 1526, 2983, 2993, 2995, 2998, 3000, 3005, 3013, 3015, 3019, 3023, 3026, 3026, 3028, 3028, 3033, 3034, 3036, 3040, 3041, 3050, 3059, 3064, 3069, 3075, 3080, 3085, 3089, 3090, 3093, 3094, 3099, 3101, 3105, 3113, 3122, 3124, 3127, 3830
Zero-point energy: 1473.4 kJ/mol
Entropy at 298.15 K (vibrations below 60 cm^-1 counted as 60): 641.2 J/(mol K)
Rotational constants (GHz): 0.436, 0.176, 0.146